Reaction enthalpies from bond strengths (computed, gas phase, 298.15 K, bond dissociation enthalpies in kcal/mol, ±0.5 kcal/mol)

CC(C)(C)C1CCC(Cl)C1 + C (methane) → CC (ethane) + CC(C)C1CCC(Cl)C1: ΔH 4.1 kcal/mol
  broken: C-C in CC(C)(C)C1CCC(Cl)C1 86.8, C-H in C (methane) 104.7
  formed: C-C in CC (ethane) 90.0, C-H in CC(C)C1CCC(Cl)C1 97.4